A distorted molecule, computed positions (Å), displacements from the relaxed shape (Å), forces (kcal/mol/Å, ±0.2) and work on the way back, half of force times distance (kcal/mol). Atoms in the order of the SMILES, hydrogens last

## C1=CC(Cc2ccccc2)C=CN1

{"atoms": ["C", "C", "C", "C", "C", "C", "C", "C", "C", "C", "C", "C", "N", "H", "H", "H", "H", "H", "H", "H", "H", "H", "H", "H", "H", "H"],
 "positions": [[-2.74, 0.54, -0.53], [-1.428, 0.802, -0.536], [-0.43, -0.02, -1.295], [0.338, -1.037, -0.437], [1.182, -0.343, 0.62], [0.812, -0.292, 1.938], [1.498, 0.384, 2.885], [2.664, 0.976, 2.546], [3.129, 0.923, 1.215], [2.395, 0.264, 0.267], [-1.167, -0.724, -2.406], [-2.505, -0.889, -2.344], [-3.298, -0.403, -1.326], [-3.404, 1.135, 0.146], [-1.038, 1.567, 0.171], [0.277, 0.679, -1.739], [1.004, -1.585, -1.104], [-0.374, -1.742, 0.028], [-0.178, -0.72, 2.242], [1.139, 0.45, 3.909], [3.278, 1.499, 3.276], [4.055, 1.387, 0.995], [2.705, 0.203, -0.745], [-0.635, -1.207, -3.228], [-3.048, -1.468, -3.121], [-4.265, -0.332, -1.487]],
 "displacements": [[-0.013, -0.021, -0.033], [-0.018, 0.01, -0.058], [0.012, -0.009, 0.011], [-0.009, -0.013, 0.006], [0.001, 0.013, 0.007], [0.067, -0.009, 0.002], [-0.001, 0.005, -0.015], [-0.039, -0.005, -0.007], [-0.019, 0.008, -0.021], [0.004, 0.012, -0.01], [0.026, -0.004, -0.006], [0.013, 0.017, 0.011], [0.004, -0.001, -0.004], [0.014, 0.027, 0.02], [-0.012, 0.017, -0.017], [-0.021, 0.014, 0.01], [0.016, 0.026, 0.003], [-0.008, -0.031, 0.013], [0.014, 0.029, 0.033], [-0.007, 0.027, -0.012], [-0.012, 0.005, -0.025], [-0.031, 0.011, 0.036], [-0.042, 0.003, -0.001], [0.006, -0.066, 0.0], [0.002, -0.012, -0.006], [0.021, -0.007, 0.007]],
 "forces": [[2.6, 42.9, 39.0], [12.8, 11.5, 27.8], [-9.3, 1.1, -15.0], [5.3, 8.8, 14.1], [7.0, -12.0, -18.6], [-76.8, -27.7, -2.3], [2.2, 7.7, 41.5], [46.9, 23.8, -15.8], [-8.4, -0.3, 30.3], [-19.0, -6.9, 2.2], [-17.0, -5.8, 0.1], [3.5, -23.8, -31.1], [3.8, -13.1, -6.3], [10.8, -17.7, -19.5], [-9.2, -14.0, -15.1], [9.6, -1.3, -0.1], [-0.8, -4.7, -0.4], [6.8, 6.6, -4.8], [22.7, 4.0, -10.1], [-0.3, -2.8, -5.0], [-5.2, -2.0, -1.9], [15.7, 7.5, -8.1], [9.2, 1.1, -17.4], [-2.3, 6.9, 6.7], [10.9, 11.6, 15.3], [-21.3, -1.3, -5.6]],
 "work": [[1.1], [0.9], [0.1], [0.0], [0.1], [2.5], [0.3], [0.9], [0.2], [0.1], [0.2], [0.4], [0.0], [0.4], [-0.1], [0.1], [0.1], [0.2], [-0.1], [0.0], [0.0], [0.3], [0.2], [0.2], [0.1], [0.2]]}

Sum of the work: 8.5 kcal/mol. Energy above the relaxed shape: 8.3 kcal/mol